**Acidities of COc1ncc(NS(=O)(=O)c2ccnnc2C(C)(C)C#N)nn1, computed (isolated molecules, 298.15 K, ±0.03 eV)**

| ion formed | atom | deprotonation enthalpy (eV) |
| --- | --- | --- |
| COc1ncc([N-]S(=O)(=O)c2ccnnc2C(C)(C)C#N)nn1 | N | 13.750 |